# Calculated deprotonation enthalpies (isolated molecules, 298.15 K, ±2 kJ/mol)

## C=CCC(C)CC(=O)O

ion formed	atom	deprotonation enthalpy (kJ/mol)
C=CCC(C)CC(=O)[O-]	O	1437.6
C=CCC(C)[CH-]C(=O)O	C	1532.2

## C=CCC(C)CC(N)=O

ion formed	atom	deprotonation enthalpy (kJ/mol)
C=CCC(C)CC([NH-])=O	N	1499.0
C=CCC(C)[CH-]C(N)=O	C	1555.7